Conformers (calculated, gas phase, atoms numbered as in the SMILES, hydrogens last, ±0.4 kJ/mol):

**FC(F)(F)/N=C\C=C\CCl**

| conformer | shape | energy above the lowest (kJ/mol) |
| --- | --- | --- |
| 1 | F1-C2-N5-C6 -60°; N5-C6-C7-C8 179°; C7-C8-C9-Cl10 -120° | 0.0 |
| 2 | F1-C2-N5-C6 -61°; N5-C6-C7-C8 -180°; C7-C8-C9-Cl10 0° | 1.0 |
| 3 | F1-C2-N5-C6 -41°; N5-C6-C7-C8 -44°; C7-C8-C9-Cl10 -1° | 21.5 |
| 4 | F1-C2-N5-C6 -81°; N5-C6-C7-C8 44°; C7-C8-C9-Cl10 -117° | 22.4 |

**O=C(O)CC(=O)CCc1ccccc1**

| conformer | shape | energy above the lowest (kJ/mol) |
| --- | --- | --- |
| 1 | O1-C2-O3-H15 7°; O1-C2-C4-C5 -96°; C2-C4-C5-O6 -121°; C4-C5-C7-C8 -131°; C5-C7-C8-C9 63° | 0.0 |
| 2 | O1-C2-O3-H15 -178°; O1-C2-C4-C5 179°; C2-C4-C5-O6 -1°; C4-C5-C7-C8 -107°; C5-C7-C8-C9 58°; hydrogen bond O3-H···O6 1.73 Å | 0.4 |
| 3 | O1-C2-O3-H15 1°; O1-C2-C4-C5 -3°; C2-C4-C5-O6 -116°; C4-C5-C7-C8 108°; C5-C7-C8-C9 -61° | 3.4 |
| 4 | O1-C2-O3-H15 1°; O1-C2-C4-C5 2°; C2-C4-C5-O6 -124°; C4-C5-C7-C8 136°; C5-C7-C8-C9 -67° | 4.4 |
| 5 | O1-C2-O3-H15 0°; O1-C2-C4-C5 -5°; C2-C4-C5-O6 -106°; C4-C5-C7-C8 -173°; C5-C7-C8-C9 180° | 5.1 |

**COC(=O)C/C=C/c1cccc(C(C)C)c1**

| conformer | shape | energy above the lowest (kJ/mol) |
| --- | --- | --- |
| 1 | C1-O2-C3-O4 -1°; O2-C3-C5-C6 166°; C3-C5-C6-C7 -131°; C6-C7-C8-C9 162°; C11-C12-C13-C14 117° | 0.0 |
| 2 | C1-O2-C3-O4 -1°; O2-C3-C5-C6 164°; C3-C5-C6-C7 -130°; C6-C7-C8-C9 -171°; C11-C12-C13-C14 -58° | 0.3 |
| 3 | C1-O2-C3-O4 -1°; O2-C3-C5-C6 164°; C3-C5-C6-C7 -129°; C6-C7-C8-C9 5°; C11-C12-C13-C14 -114° | 0.5 |
| 4 | C1-O2-C3-O4 0°; O2-C3-C5-C6 165°; C3-C5-C6-C7 -131°; C6-C7-C8-C9 3°; C11-C12-C13-C14 -64° | 0.6 |
| 5 | C1-O2-C3-O4 -1°; O2-C3-C5-C6 -63°; C3-C5-C6-C7 -115°; C6-C7-C8-C9 168°; C11-C12-C13-C14 125° | 1.5 |

**COC(=O)C/C=C\c1cccc(C(C)C)c1**

| conformer | shape | energy above the lowest (kJ/mol) |
| --- | --- | --- |
| 1 | C1-O2-C3-O4 -1°; O2-C3-C5-C6 163°; C3-C5-C6-C7 103°; C6-C7-C8-C9 133°; C11-C12-C13-C14 109° | 0.0 |
| 2 | C1-O2-C3-O4 -2°; O2-C3-C5-C6 -76°; C3-C5-C6-C7 -105°; C6-C7-C8-C9 39°; C11-C12-C13-C14 119° | 1.0 |
| 3 | C1-O2-C3-O4 0°; O2-C3-C5-C6 175°; C3-C5-C6-C7 -144°; C6-C7-C8-C9 -39°; C11-C12-C13-C14 -117° | 3.3 |
| 4 | C1-O2-C3-O4 1°; O2-C3-C5-C6 -162°; C3-C5-C6-C7 146°; C6-C7-C8-C9 40°; C11-C12-C13-C14 -116° | 3.3 |
| 5 | C1-O2-C3-O4 1°; O2-C3-C5-C6 -153°; C3-C5-C6-C7 -105°; C6-C7-C8-C9 47°; C11-C12-C13-C14 115° | 3.7 |

**Cl[C@H]1C=C1[C@@H]1CO1**

| conformer | shape | energy above the lowest (kJ/mol) |
| --- | --- | --- |
| 1 | C3-C4-C5-C6 63° | 0.0 |
| 2 | C3-C4-C5-C6 -149° | 3.0 |
| 3 | C3-C4-C5-C6 -28° | 7.4 |

**CC(C)(C)CC(=O)C[C@H](O)c1ccccc1**

| conformer | shape | energy above the lowest (kJ/mol) |
| --- | --- | --- |
| 1 | C1-C2-C5-C6 66°; C2-C5-C6-O7 -78°; C5-C6-C8-C9 -170°; C6-C8-C9-O10 -62°; C8-C9-O10-H31 61°; hydrogen bond O10-H···O7 2.05 Å | 0.0 |
| 2 | C1-C2-C5-C6 -172°; C2-C5-C6-O7 -75°; C5-C6-C8-C9 -170°; C6-C8-C9-O10 -61°; C8-C9-O10-H31 60°; hydrogen bond O10-H···O7 2.04 Å | 0.1 |
| 3 | C1-C2-C5-C6 63°; C2-C5-C6-O7 -5°; C5-C6-C8-C9 -175°; C6-C8-C9-O10 -63°; C8-C9-O10-H31 64°; hydrogen bond O10-H···O7 2.09 Å | 1.9 |
| 4 | C1-C2-C5-C6 -177°; C2-C5-C6-O7 -81°; C5-C6-C8-C9 -158°; C6-C8-C9-O10 -167°; C8-C9-O10-H31 -178° | 3.1 |
| 5 | C1-C2-C5-C6 61°; C2-C5-C6-O7 0°; C5-C6-C8-C9 -113°; C6-C8-C9-O10 -178°; C8-C9-O10-H31 -178° | 4.7 |